Computed conformers (isolated molecules, atoms numbered as in the SMILES, hydrogens last, from a machine-learned potential, ±0.1 kcal/mol)

C#Cc1cccc(C(=O)OCBr)c1

conformer	shape	ΔE (kcal/mol)
1	C6-C7-C8-O9 2°; C7-C8-O10-C11 -177°; C8-O10-C11-Br12 85°	0.00
2	C6-C7-C8-O9 0°; C7-C8-O10-C11 180°; C8-O10-C11-Br12 179°	1.83
3	C6-C7-C8-O9 -180°; C7-C8-O10-C11 -180°; C8-O10-C11-Br12 -180°	1.87

C#Cc1cccc(C(=O)OCC#N)c1

conformer	shape	ΔE (kcal/mol)
1	C6-C7-C8-O9 0°; C7-C8-O10-C11 179°; C8-O10-C11-C12 -179°	0.00
2	C6-C7-C8-O9 -180°; C7-C8-O10-C11 -180°; C8-O10-C11-C12 180°	0.00
3	C6-C7-C8-O9 -179°; C7-C8-O10-C11 -179°; C8-O10-C11-C12 79°	0.24

C#Cc1cccc(C(=O)OCC(C)=O)c1

conformer	shape	ΔE (kcal/mol)
1	C6-C7-C8-O9 -2°; C7-C8-O10-C11 175°; C8-O10-C11-C12 -72°; O10-C11-C12-C13 172°	0.00
2	C6-C7-C8-O9 2°; C7-C8-O10-C11 -179°; C8-O10-C11-C12 -79°; O10-C11-C12-C13 -4°	0.08
3	C6-C7-C8-O9 176°; C7-C8-O10-C11 175°; C8-O10-C11-C12 -72°; O10-C11-C12-C13 171°	0.10
4	C6-C7-C8-O9 -178°; C7-C8-O10-C11 179°; C8-O10-C11-C12 82°; O10-C11-C12-C13 -2°	0.24

C#Cc1cccc(C(=O)OCC(F)(F)F)c1

conformer	shape	ΔE (kcal/mol)
1	C6-C7-C8-O9 0°; C7-C8-O10-C11 180°; C8-O10-C11-C12 -180°; O10-C11-C12-F13 60°	0.00
2	C6-C7-C8-O9 -179°; C7-C8-O10-C11 -180°; C8-O10-C11-C12 180°; O10-C11-C12-F13 -60°	0.03
3	C6-C7-C8-O9 -1°; C7-C8-O10-C11 177°; C8-O10-C11-C12 -104°; O10-C11-C12-F13 179°	0.32
4	C6-C7-C8-O9 178°; C7-C8-O10-C11 177°; C8-O10-C11-C12 -104°; O10-C11-C12-F13 180°	0.41
5	C6-C7-C8-O9 -180°; C7-C8-O10-C11 178°; C8-O10-C11-C12 -137°; O10-C11-C12-F13 63°	0.52